**Conformers, computed (isolated molecules, atoms numbered as in the SMILES, hydrogens last, ±0.4 kJ/mol)**

**C=C(C)/C=C\OCNC(C)=O**

| conformer | shape | ΔE (kJ/mol) |
| --- | --- | --- |
| 1 | C1-C2-C4-C5 179°; C4-C5-O6-C7 -169°; C5-O6-C7-N8 71°; O6-C7-N8-C9 -99°; C7-N8-C9-C10 174° | 0.0 |
| 2 | C1-C2-C4-C5 179°; C4-C5-O6-C7 -168°; C5-O6-C7-N8 71°; O6-C7-N8-C9 -97°; C7-N8-C9-C10 172° | 0.1 |
| 3 | C1-C2-C4-C5 -174°; C4-C5-O6-C7 -158°; C5-O6-C7-N8 75°; O6-C7-N8-C9 70°; C7-N8-C9-C10 15° | 10.0 |
| 4 | C1-C2-C4-C5 -179°; C4-C5-O6-C7 -168°; C5-O6-C7-N8 -178°; O6-C7-N8-C9 -73°; C7-N8-C9-C10 -16° | 13.3 |

**c1cncc(SC[C@@H]2C[C@H]3CN[C@@]4(CN5CCCC5)NCC[C@@]324)c1**

| conformer | shape | ΔE (kJ/mol) |
| --- | --- | --- |
| 1 | C4-C5-S6-C7 -71°; C5-S6-C7-C8 -63°; S6-C7-C8-C9 -69°; N12-C13-C14-N15 43°; C13-C14-N15-C16 -168° | 0.0 |
| 2 | C4-C5-S6-C7 -150°; C5-S6-C7-C8 60°; S6-C7-C8-C9 -170°; N12-C13-C14-N15 44°; C13-C14-N15-C16 73°; hydrogen bond N12-H···N15 2.27 Å | 2.4 |
| 3 | C4-C5-S6-C7 68°; C5-S6-C7-C8 -177°; S6-C7-C8-C9 -166°; N12-C13-C14-N15 43°; C13-C14-N15-C16 74°; hydrogen bond N12-H···N15 2.27 Å | 7.6 |
| 4 | C4-C5-S6-C7 -170°; C5-S6-C7-C8 -87°; S6-C7-C8-C9 35°; N12-C13-C14-N15 42°; C13-C14-N15-C16 -167° | 8.5 |
| 5 | C4-C5-S6-C7 -75°; C5-S6-C7-C8 -63°; S6-C7-C8-C9 -66°; N12-C13-C14-N15 79°; C13-C14-N15-C16 162° | 9.1 |